Distorted molecules, calculated positions (Å) and forces (eV/Å, ±0.009). Atoms in the order of the SMILES, hydrogens last

## C#C[C@@H]1CC[C@H]1C(F)(F)F

Energy above the relaxed shape: 2.735 eV

atom	x (Å)	y (Å)	z (Å)	Fx (eV/Å)	Fy (eV/Å)	Fz (eV/Å)
C1	1.716	-1.206	2.426	-0.714	0.917	-1.704
C2	1.192	-0.542	1.550	-1.480	0.164	-0.611
C3	0.258	0.277	0.579	6.561	-3.796	4.790
C4	-1.026	0.470	1.004	-10.201	2.699	2.530
C5	-1.466	0.453	-0.594	-0.661	-3.949	4.760
C6	-0.188	-0.334	-0.634	1.381	-1.445	-4.180
C7	0.619	0.030	-1.810	3.060	0.169	-2.924
F8	0.898	1.361	-1.949	-0.836	-1.013	0.431
F9	-0.035	-0.355	-2.934	0.620	0.240	0.614
F10	1.942	-0.529	-1.895	-2.758	0.413	0.562
H11	2.274	-1.961	2.857	0.699	-0.711	0.983
H12	0.774	1.148	0.656	1.439	2.918	-1.577
H13	-1.510	1.452	1.496	1.986	-1.889	-0.613
H14	-1.579	-0.372	1.581	1.223	1.074	-1.266
H15	-1.533	1.332	-1.037	0.416	4.041	-1.869
H16	-2.396	-0.040	-0.682	-0.696	-0.874	-0.584
H17	-0.290	-1.448	-0.700	-0.039	1.044	0.657

## C=C(C)[C@@H](O)C(=O)CCC(=O)O

Energy above the relaxed shape: 6.516 eV

atom	x (Å)	y (Å)	z (Å)	Fx (eV/Å)	Fy (eV/Å)	Fz (eV/Å)
C1	0.545	-2.197	-1.860	-4.205	3.431	3.971
C2	-0.144	-1.966	-0.570	3.711	-1.886	-6.237
C3	0.172	-2.864	0.558	2.409	-3.077	-1.983
C4	-1.140	-0.868	-0.471	1.629	-1.281	2.801
O5	-2.236	-1.463	0.196	0.403	-2.074	-4.669
C6	-0.486	0.100	0.506	-0.264	1.299	-0.384
O7	-1.028	0.542	1.483	-1.907	-0.807	1.262
C8	0.836	0.697	0.298	-11.371	12.909	-11.628
C9	0.739	2.264	0.752	10.158	-5.887	-0.134
C10	-0.005	3.121	0.051	-5.289	0.664	-1.430
O11	-0.873	2.766	-0.708	-0.250	0.077	-1.721
O12	0.019	4.324	0.531	2.458	1.086	1.637
H13	1.269	-2.948	-1.987	0.701	-0.644	-0.272
H14	0.223	-1.424	-2.621	0.822	-1.427	0.466
H15	1.106	-3.667	0.326	-2.593	2.116	0.038
H16	-0.653	-3.456	0.852	-0.909	-0.530	0.367
H17	0.567	-2.399	1.378	0.632	1.599	2.327
H18	-1.203	-0.279	-1.363	-0.964	-0.039	-0.882
H19	-2.376	-0.894	0.860	-1.438	3.205	4.202
H20	1.053	0.788	-1.144	-0.516	-0.521	4.270
H21	1.429	0.171	0.600	12.610	-9.634	6.233
H22	1.930	2.718	0.564	-2.914	-1.290	0.663
H23	0.680	2.229	1.769	-0.672	0.661	2.630
H24	-0.598	4.758	0.018	-2.240	2.049	-1.528

## NC(=O)c1ncccc1C(=O)O

Energy above the relaxed shape: 5.631 eV

atom	x (Å)	y (Å)	z (Å)	Fx (eV/Å)	Fy (eV/Å)	Fz (eV/Å)
N1	0.197	2.383	1.472	8.165	16.516	-0.745
C2	-0.323	1.365	1.582	-8.169	-15.641	-1.811
O3	-1.270	0.929	2.323	2.769	1.740	-0.823
C4	0.130	0.464	0.219	-3.218	-2.623	2.241
N5	0.908	1.002	-0.576	1.504	6.457	3.121
C6	1.360	0.536	-1.638	5.727	1.605	-5.732
C7	1.189	-0.670	-2.057	-4.681	-7.461	-0.252
C8	0.163	-1.506	-1.252	3.559	2.499	-4.840
C9	-0.344	-0.810	-0.266	-3.010	-1.227	5.868
C10	-1.312	-1.745	0.505	-4.619	-3.597	1.483
O11	-1.773	-2.870	0.046	2.797	4.991	1.175
O12	-1.902	-1.439	1.770	-0.282	-6.909	-5.487
H13	0.927	2.782	0.608	-2.787	-2.495	2.954
H14	-0.045	3.065	2.237	0.555	-0.601	-1.303
H15	2.184	1.044	-2.299	-1.760	0.228	1.530
H16	1.399	-1.121	-3.020	0.875	0.486	0.157
H17	-0.318	-2.407	-1.600	0.440	-0.261	0.203
H18	-1.670	-0.677	2.124	2.137	6.292	2.264